# Computed bond strengths of Oc1cc(CF)ccn1 (isolated molecules, 298.15 K, from a machine-learned potential, ±0.02 eV)

bond: radicals formed, bond dissociation enthalpy (eV)
C-H: Oc1cc([CH]F)ccn1 + [H], 3.821
O-H: [O]c1cc(CF)ccn1 + [H], 4.233
C-F: [CH2]c1ccnc(O)c1 + [F], 4.336
C-C: Oc1c[c]ccn1 + [CH2]F, 4.486
C-H: Oc1cc(CF)c[c]n1 + [H], 4.719
C-H: Oc1cc(CF)[c]cn1 + [H], 4.978
C-H: Oc1[c]c(CF)ccn1 + [H], 4.986
C-O: [OH] + FCc1c[c]ncc1, 5.000